**Computed bond dissociation enthalpy by substituent (isolated molecules, 298.15 K, ±2 kJ/mol)**

substituent,molecule,product,bond dissociation enthalpy (kJ/mol)
dimethylamino,COCNCN(C)C,COC[N]CN(C)C + [H],405.9
hydroxymethyl,COCNCCO,COC[N]CCO + [H],407.3
benzyl,COCNCCc1ccccc1,COC[N]CCc1ccccc1 + [H],408.5
methoxy,COCNCOC,COC[N]COC + [H],410.8
formyl,COCNCC=O,COC[N]CC=O + [H],412.2
methoxycarbonyl,COCNCC(=O)OC,COC[N]CC(=O)OC + [H],418.8
fluoro,COCNCF,COC[N]CF + [H],419.8
acetoxy,COCNCOC(C)=O,COC[N]COC(C)=O + [H],421.9

substituent,molecule,product,bond dissociation enthalpy (kJ/mol)
dimethylamino,CN(C)COC(=O)OCO,CN(C)COC([O])=O + [CH2]O,387.6
isopropyl,CC(C)COC(=O)OCO,CC(C)COC([O])=O + [CH2]O,391.1
vinyl,C=CCOC(=O)OCO,C=CCOC([O])=O + [CH2]O,391.6
H,COC(=O)OCO,COC([O])=O + [CH2]O,392.0
2-thienyl,O=C(OCO)OCc1cccs1,[O]C(=O)OCc1cccs1 + [CH2]O,392.5
difluoromethyl,O=C(OCO)OCC(F)F,[O]C(=O)OCC(F)F + [CH2]O,396.4

substituent,molecule,product,bond dissociation enthalpy (kJ/mol)
ethynyl,C#CCC(N)CCO,C#C[CH]C(N)CCO + [H],374.7
methoxy,COCC(N)CCO,CO[CH]C(N)CCO + [H],397.7
hydroxy,NC(CO)CCO,NC([CH]O)CCO + [H],397.7
nitro,NC(CCO)C[N+](=O)[O-],NC([CH][N+](=O)[O-])CCO + [H],403.0
cyclopropyl,NC(CCO)CC1CC1,NC([CH]C1CC1)CCO + [H],410.0
chloro,NC(CCl)CCO,NC([CH]Cl)CCO + [H],411.3
bromo,NC(CBr)CCO,NC([CH]Br)CCO + [H],412.6
H,CC(N)CCO,[CH2]C(N)CCO + [H],427.5